Computed geometry of O=C(Cc1cc[nH]c1)c1ccncn1, C10H9N3O (isolated molecules, Å, at the energy minimum)

23
C10H9N3O
O 0.064 2.211 -1.554
C -0.326 1.514 -0.642
C 0.119 1.701 0.786
C 1.166 0.673 1.098
C 2.491 0.635 0.576
C 3.101 -0.484 1.084
N 2.196 -1.126 1.886
C 1.016 -0.434 1.898
C -1.254 0.362 -0.940
C -1.428 -0.060 -2.252
C -2.297 -1.120 -2.453
N -2.953 -1.707 -1.448
C -2.718 -1.211 -0.234
N -1.896 -0.210 0.081
H 0.518 2.709 0.875
H -0.730 1.577 1.454
H 2.937 1.350 -0.094
H 4.094 -0.871 0.945
H 2.372 -1.971 2.393
H 0.163 -0.778 2.455
H -0.902 0.427 -3.058
H -2.480 -1.517 -3.443
H -3.251 -1.673 0.586

Rotational constants (GHz): 1.230, 0.479, 0.408